Geometry (calculated, isolated molecules, Å, at the energy minimum):

**CO/N=C(\C#N)c1nc([C@@H](O)n2nnnc2F)c[nH]1, C8H7FN8O2**

Rotational constants (GHz): 0.879, 0.177, 0.169

26
CO/N=C(\C#N)c1nc([C@@H](O)n2nnnc2F)c[nH]1 C8H7FN8O2
C -2.37 0.58 -1.81
N 0.59 -0.69 4.86
N -0.79 -0.93 -2.80
C 1.04 1.68 2.16
C -1.37 -2.03 -4.71
N -0.27 0.97 0.19
N 1.89 -0.28 4.96
O -1.79 -1.10 -3.71
H -1.15 -2.99 -4.26
H 2.01 2.18 2.21
C 0.13 -0.02 3.84
H -0.50 -1.64 -5.24
C 1.75 -0.00 0.30
O 0.03 2.61 2.29
C -1.11 -0.10 -1.87
N 1.09 -0.46 -0.80
C 0.89 0.88 0.90
N 2.18 0.59 4.05
H -0.67 2.36 1.67
C -0.12 0.15 -0.83
H -2.21 -2.11 -5.39
H 2.74 -0.34 0.57
F -1.08 -0.09 3.36
N -3.39 1.12 -1.76
H 1.41 -1.13 -1.48
N 1.06 0.78 3.32

**COCC1=C[C@@H]1C(F)F, C6H8F2O**

Rotational constants (GHz): 4.397, 0.700, 0.633

17
COCC1=C[C@@H]1C(F)F C6H8F2O
F 3.15 -0.05 1.19
O -1.46 -1.48 -0.93
C 0.13 0.09 -0.04
H -3.40 -1.05 -1.30
H 0.93 1.36 1.65
H -0.22 2.09 -1.11
H -2.53 0.23 -0.43
H -0.74 -1.51 1.01
H 0.37 -1.98 -0.27
C 1.12 1.00 0.64
F 3.24 2.02 0.53
H 2.76 0.50 -0.68
C -0.42 -1.28 -0.01
C 2.57 0.84 0.34
H -3.01 -1.25 0.42
C 0.16 1.31 -0.47
C -2.66 -0.85 -0.53

**N/C=C/P, C2H6NP**

Rotational constants (GHz): 35.211, 2.401, 2.291

10
N/C=C/P C2H6NP
N -0.15 1.81 -0.58
H -0.92 -0.68 -1.22
H 0.66 0.72 0.99
C 0.07 0.61 0.09
H -0.88 1.78 -1.27
C -0.32 -0.60 -0.32
H -0.20 2.62 0.01
H 0.63 -1.56 1.70
P -0.04 -2.13 0.60
H 1.15 -2.57 -0.02

**N/C=C\P, C2H6NP**

Rotational constants (GHz): 14.231, 3.532, 2.905

10
N/C=C\P C2H6NP
C 0.84 0.34 0.52
H 2.58 -0.15 -0.41
H 1.20 -0.45 -1.32
H 1.39 0.74 1.36
H -2.38 0.54 -0.95
C -0.49 0.19 0.61
H -2.35 -1.30 -0.01
H -0.97 0.50 1.53
P -1.45 -0.51 -0.76
N 1.63 0.10 -0.59

**COc1nc(S(C)(=O)=O)cs1, C5H7NO3S2**

Rotational constants (GHz): 1.552, 0.570, 0.460

18
COc1nc(S(C)(=O)=O)cs1 C5H7NO3S2
O -0.51 0.51 3.24
C 0.09 1.08 -1.41
O -1.91 -0.95 1.80
C 0.60 -1.54 2.06
H 0.73 -1.08 -2.77
H 1.56 -1.06 2.24
C -0.01 -0.41 -3.19
S 0.31 2.68 -0.76
C 0.01 2.03 0.81
H 0.09 -0.35 -4.27
C -0.24 0.70 0.70
S -0.67 -0.31 2.08
N -0.19 0.15 -0.56
H -1.01 -0.74 -2.91
H 0.57 -2.04 1.10
H 0.02 2.62 1.70
O 0.22 0.93 -2.72
H 0.35 -2.22 2.87

**C[Si](C)(C)[C@@H]1SCS[C@@H]2SCCC[C@@H]21, C10H20S3Si**

Rotational constants (GHz): 0.678, 0.330, 0.267

34
C[Si](C)(C)[C@@H]1SCS[C@@H]2SCCC[C@@H]21 C10H20S3Si
H -4.17 -0.82 1.41
H 1.11 0.22 -1.81
C 3.70 0.03 -0.78
H -1.60 -1.76 -1.82
C -1.16 -2.17 1.39
H -0.77 1.20 1.34
C -3.39 -0.07 1.35
S 3.52 0.91 0.79
H 3.65 0.76 -1.60
S 1.74 2.80 -0.56
H -3.13 0.23 2.36
C 1.80 1.43 0.64
H -0.27 3.56 0.52
H -2.78 -0.45 -1.86
H -0.30 -2.59 0.88
H 4.70 -0.39 -0.75
H 0.52 -1.28 -1.13
H -3.80 0.80 0.83
C 1.23 -0.47 -0.97
C -0.02 3.19 -0.48
S -1.11 1.83 -0.92
C 2.64 -1.04 -0.96
H 2.74 -1.78 -0.16
H 1.54 1.83 1.62
H 2.83 -1.56 -1.90
H -3.22 -2.01 -1.18
C -2.41 -1.29 -1.27
C -0.62 0.67 0.39
H -1.90 -2.96 1.51
H -0.85 -1.86 2.39
H 1.02 -0.45 1.16
H -0.19 3.99 -1.20
Si -1.90 -0.73 0.44
C 0.86 0.25 0.33